Conformers of c1ccc(NC[C@H]2C[C@@H]3NCC[C@H]3C[C@H]3CCN[C@H]23)cc1, calculated (gas phase, atoms numbered as in the SMILES, hydrogens last, from a machine-learned potential, ±0.1 kcal/mol)

conformer: shape | ΔE (kcal/mol)
1: C3-C4-N5-C6 16°; C4-N5-C6-C7 171°; N5-C6-C7-C8 177°; hydrogen bond N5-H···N18 2.04 Å | 0.00
2: C3-C4-N5-C6 -166°; C4-N5-C6-C7 172°; N5-C6-C7-C8 176°; hydrogen bond N5-H···N18 2.03 Å | 0.01
3: C3-C4-N5-C6 -30°; C4-N5-C6-C7 -65°; N5-C6-C7-C8 168°; hydrogen bond N5-H···N18 2.25 Å | 0.73
4: C3-C4-N5-C6 -23°; C4-N5-C6-C7 -80°; N5-C6-C7-C8 -51° | 0.89
5: C3-C4-N5-C6 21°; C4-N5-C6-C7 168°; N5-C6-C7-C8 159°; hydrogen bond N5-H···N18 2.17 Å | 2.13